Reaction enthalpies from bond strengths, computed (gas phase, 298.15 K, bond dissociation enthalpies in kJ/mol, from a machine-learned potential, ±2 kJ/mol)

O=C1CCC1C(F)(F)F + C (methane) -> CC1CCC1=O + FC(F)F (fluoroform)
Broken: C-C in O=C1CCC1C(F)(F)F 383.3, C-H in C (methane) 438.0
Formed: C-C in CC1CCC1=O 350.2, C-H in FC(F)F (fluoroform) 446.1
ΔH = 821.3 - 796.3 = 25.0 kJ/mol